Computed isomers (gas phase, 298.15 K):

**C14H12N4O (±3 kJ/mol)**

isomer: relative enthalpy (kJ/mol)
O=C(Nc1ncc[nH]1)Nc1cccc2ccccc12: 0
Cc1cncc2nc([C@H](O)c3ccccc3)nnc12: 228
NCc1ccc2c(/C=C/c3nnon3)cccc2c1: 373

**C6H13FO3 (±1.9 kJ/mol)**

COCC[C@H](O)[C@H](O)CF: 0
COC(CCF)(OC)OC: 39

**C12H11N (±2 kJ/mol)**

c1cc2ccc3c(c2cn1)CCC3: 0
Nc1cccc(-c2ccccc2)c1: 2
Nc1ccccc1-c1ccccc1: 2
Cc1ccnc(-c2ccccc2)c1: 13
Cc1ccc(-c2ccccc2)nc1: 17
Cc1cncc(-c2ccccc2)c1: 23
Cc1ncccc1-c1ccccc1: 24
Cc1ccncc1-c1ccccc1: 25
Cc1cccnc1-c1ccccc1: 25
Cc1cnccc1-c1ccccc1: 29
C(=C\c1ccc[nH]1)/c1ccccc1: 77
C#Cc1c(C#N)cccc1C(C)C: 196

**C4H8N2Si (±0.7 kJ/mol)**

N#CCC/N=C/[SiH3]: 0
N#CCC/N=C\[SiH3]: 10

**C6H8O2 (±0.8 kJ/mol)**

O=C1CC[C@H]1[C@@H]1CO1: 0
O=C1CC[C@H]1[C@H]1CO1: 2

**C12H17F3 (±3 kJ/mol)**

C=C[C@]12CCCC[C@@]1(C(F)(F)F)CCC2: 0
C=C[C@H]1C[C@H]2C[C@H]2CC[C@H](C(F)(F)F)C1: 90
C=C[C@H](C[C@@H](C=C)C(F)(F)F)C1CCC1: 154

**C5H7NO5 (±0.9 kJ/mol)**

COC(=O)/C=C(\O)C[N+](=O)[O-]: 0
COC(=O)/C=C(/O)C[N+](=O)[O-]: 23

**C11H12O2 (±2 kJ/mol)**

COC(=O)c1ccccc1C1CC1: 0
COCC(=C=O)c1ccc(C)cc1: 59
O/C(=C\Oc1ccccc1)C1CC1: 102
C=C/C=C(\CC(C)=O)C(=O)C#CC: 186